**Conformers (computed, isolated molecules, atoms numbered as in the SMILES, hydrogens last, ±0.4 kJ/mol)**

**FC(F)c1cccnc1Cl**

conformer	shape	relative energy (kJ/mol)
1	F1-C2-C4-C5 18°	0.0
2	F1-C2-C4-C5 -119°	10.4

**FC(F)c1cccnc1NCN1CCOC1**

conformer	shape	relative energy (kJ/mol)
1	F1-C2-C4-C5 -119°; N8-C9-N10-C11 7°; C9-N10-C11-N12 -178°; N10-C11-N12-C13 79°	0.0
2	F1-C2-C4-C5 -120°; N8-C9-N10-C11 7°; C9-N10-C11-N12 -180°; N10-C11-N12-C13 -169°	0.5
3	F1-C2-C4-C5 1°; N8-C9-N10-C11 -6°; C9-N10-C11-N12 -102°; N10-C11-N12-C13 -169°	2.1
4	F1-C2-C4-C5 -122°; N8-C9-N10-C11 8°; C9-N10-C11-N12 -100°; N10-C11-N12-C13 59°	4.6
5	F1-C2-C4-C5 -120°; N8-C9-N10-C11 7°; C9-N10-C11-N12 -179°; N10-C11-N12-C13 -173°	5.6

**FC(F)c1ccnc([C@H](Cl)OCc2nnncc2OC(F)(F)F)n1**

conformer	shape	relative energy (kJ/mol)
1	F1-C2-C4-C5 16°; N7-C8-C9-Cl10 -118°; C8-C9-O11-C12 73°; C9-O11-C12-C13 -155°; O11-C12-C13-N14 -114°	0.0
2	F1-C2-C4-C5 -106°; N7-C8-C9-Cl10 53°; C8-C9-O11-C12 58°; C9-O11-C12-C13 -92°; O11-C12-C13-N14 1°	0.3
3	F1-C2-C4-C5 31°; N7-C8-C9-Cl10 -97°; C8-C9-O11-C12 -80°; C9-O11-C12-C13 79°; O11-C12-C13-N14 -108°	1.5
4	F1-C2-C4-C5 24°; N7-C8-C9-Cl10 -101°; C8-C9-O11-C12 65°; C9-O11-C12-C13 -102°; O11-C12-C13-N14 168°	3.7
5	F1-C2-C4-C5 86°; N7-C8-C9-Cl10 -103°; C8-C9-O11-C12 -73°; C9-O11-C12-C13 84°; O11-C12-C13-N14 -112°	5.0

**FC(F)c1ccnc(/N=C/c2ccccn2)c1**

conformer	shape	relative energy (kJ/mol)
1	F1-C2-C4-C5 -146°; N7-C8-N9-C10 -26°; N9-C10-C11-C12 -3°	0.0
2	F1-C2-C4-C5 21°; N7-C8-N9-C10 -15°; N9-C10-C11-C12 -178°	17.2
3	F1-C2-C4-C5 30°; N7-C8-N9-C10 25°; N9-C10-C11-C12 -178°	17.4

**FC(F)c1ccnc(/N=C\c2ccccn2)c1**

conformer	shape	relative energy (kJ/mol)
1	F1-C2-C4-C5 152°; N7-C8-N9-C10 -64°; N9-C10-C11-C12 -25°	0.0
2	F1-C2-C4-C5 153°; N7-C8-N9-C10 -108°; N9-C10-C11-C12 31°	0.4
3	F1-C2-C4-C5 -36°; N7-C8-N9-C10 -60°; N9-C10-C11-C12 -28°	2.0
4	F1-C2-C4-C5 155°; N7-C8-N9-C10 -66°; N9-C10-C11-C12 156°	2.3

**FC(F)c1ccncc1CS[C@H]1CC[C@]2(Cl)OC(F)(F)CC[C@H]2C1**

conformer	shape	relative energy (kJ/mol)
1	F1-C2-C4-C5 -117°; C8-C9-C10-S11 -107°; C9-C10-S11-C12 59°; C10-S11-C12-C13 69°	0.0
2	F1-C2-C4-C5 -121°; C8-C9-C10-S11 -110°; C9-C10-S11-C12 56°; C10-S11-C12-C13 69°	0.0
3	F1-C2-C4-C5 -123°; C8-C9-C10-S11 -107°; C9-C10-S11-C12 59°; C10-S11-C12-C13 146°	0.9
4	F1-C2-C4-C5 -118°; C8-C9-C10-S11 57°; C9-C10-S11-C12 69°; C10-S11-C12-C13 80°	5.2
5	F1-C2-C4-C5 -117°; C8-C9-C10-S11 -104°; C9-C10-S11-C12 -164°; C10-S11-C12-C13 170°	6.4